# Reaction enthalpies from bond strengths (calculated, gas phase, 298.15 K, bond dissociation enthalpies in kJ/mol, ±3 kJ/mol)

COc1cccc2ccc(F)cc12 + [H][H] → CO + Fc1ccc2ccccc2c1; broken O-C in COc1cccc2ccc(F)cc12 430, H-H in [H][H] 435; formed O-H in CO 438, C-H in Fc1ccc2ccccc2c1 474; ΔH 865 - 912 = -47 kJ/mol

COc1cccc2ccc(N(C)C)cc12 + S → COc1cccc2ccc(S)cc12 + CNC; broken C-N in COc1cccc2ccc(N(C)C)cc12 397, S-H in S 380; formed C-S in COc1cccc2ccc(S)cc12 369, N-H in CNC 393; ΔH 777 - 762 = 15 kJ/mol

COc1cccc2ccc(OC(C)=O)cc12 + Cl → COc1cccc2ccc(OC(C)=O)c(Cl)c12 + [H][H]; broken C-H in COc1cccc2ccc(OC(C)=O)cc12 485, Cl-H in Cl 431; formed C-Cl in COc1cccc2ccc(OC(C)=O)c(Cl)c12 387, H-H in [H][H] 435; ΔH 916 - 822 = 94 kJ/mol

CS(=O)(=O)c1ccc2cccc(CN)c2c1 + Cl → CS(=O)(=O)c1ccc2cccc(Cl)c2c1 + CN; broken C-C in CS(=O)(=O)c1ccc2cccc(CN)c2c1 403, Cl-H in Cl 431; formed C-Cl in CS(=O)(=O)c1ccc2cccc(Cl)c2c1 405, C-H in CN 388; ΔH 834 - 793 = 41 kJ/mol